## Conformers of CC(C)c1nc(N)cs1 (computed, isolated molecules, atoms numbered as in the SMILES, hydrogens last, machine-learned potential, ±0.1 kcal/mol)

conformer: shape | relative energy (kcal/mol)
1: C1-C2-C4-N5 61°; N5-C6-N7-H17 24° | 0.00
2: C1-C2-C4-N5 -119°; N5-C6-N7-H17 24° | 0.48